# Computed tautomers (gas phase, 298.15 K, machine-learned potential, ±0.5 kcal/mol)

tautomer A,tautomer B,ΔH (A to B) (kcal/mol),ΔG (A to B) (kcal/mol)
C=C(O)Oc1c[nH]c(=S)cn1,CC(=O)Oc1cnc(S)cn1,-29.2,-30.7
CC(=O)Oc1c[nH]c(=S)cn1,CC(=O)Oc1cnc(S)cn1,-4.6,-5.3
C=C(O)Oc1cnc(S)cn1,CC(=O)Oc1cnc(S)cn1,-22.2,-23.2